# Isomers of C13H11FO2, computed (gas phase, 298.15 K, machine-learned potential, ±0.7 kcal/mol)

isomer	relative enthalpy (kcal/mol)
O=C(O)[C@@H]1C=C[C@H](c2ccc(F)cc2)C=C1	0.0
C#CCCOC(=O)/C=C/c1ccc(F)cc1	38.2
C#CC/C=C/C(=O)OCc1ccc(F)cc1	41.7
CC#CC(=O)/C=C/[C@H](O)c1ccc(F)cc1	49.3
CC#C[C@H](O)/C=C/C(=O)c1ccc(F)cc1	49.3